**Conformers (calculated, isolated molecules, atoms numbered as in the SMILES, hydrogens last, ±0.1 kcal/mol)**

**C=CC/C=C/C(=O)OCc1cccs1**

{"conformer": "1", "shape": "C1-C2-C3-C4 -119°; C2-C3-C4-C5 9°; C4-C5-C6-O7 0°; C5-C6-O8-C9 179°; C6-O8-C9-C10 -83°", "energy_above_the_lowest_kcal_per_mol": 0.00}
{"conformer": "2", "shape": "C1-C2-C3-C4 -117°; C2-C3-C4-C5 12°; C4-C5-C6-O7 2°; C5-C6-O8-C9 -178°; C6-O8-C9-C10 84°", "energy_above_the_lowest_kcal_per_mol": 0.01}
{"conformer": "3", "shape": "C1-C2-C3-C4 -121°; C2-C3-C4-C5 122°; C4-C5-C6-O7 -1°; C5-C6-O8-C9 179°; C6-O8-C9-C10 -84°", "energy_above_the_lowest_kcal_per_mol": 0.38}
{"conformer": "4", "shape": "C1-C2-C3-C4 -116°; C2-C3-C4-C5 10°; C4-C5-C6-O7 -176°; C5-C6-O8-C9 -177°; C6-O8-C9-C10 83°", "energy_above_the_lowest_kcal_per_mol": 0.55}
{"conformer": "5", "shape": "C1-C2-C3-C4 -117°; C2-C3-C4-C5 -116°; C4-C5-C6-O7 -175°; C5-C6-O8-C9 -176°; C6-O8-C9-C10 82°", "energy_above_the_lowest_kcal_per_mol": 0.56}

**C=CC/C=C\C(=O)OCc1cccs1**

{"conformer": "1", "shape": "C1-C2-C3-C4 -113°; C2-C3-C4-C5 -93°; C4-C5-C6-O7 10°; C5-C6-O8-C9 -177°; C6-O8-C9-C10 82°", "energy_above_the_lowest_kcal_per_mol": 0.00}
{"conformer": "2", "shape": "C1-C2-C3-C4 115°; C2-C3-C4-C5 -94°; C4-C5-C6-O7 -4°; C5-C6-O8-C9 -177°; C6-O8-C9-C10 81°", "energy_above_the_lowest_kcal_per_mol": 0.62}
{"conformer": "3", "shape": "C1-C2-C3-C4 -114°; C2-C3-C4-C5 -91°; C4-C5-C6-O7 10°; C5-C6-O8-C9 -179°; C6-O8-C9-C10 179°", "energy_above_the_lowest_kcal_per_mol": 0.75}
{"conformer": "4", "shape": "C1-C2-C3-C4 115°; C2-C3-C4-C5 90°; C4-C5-C6-O7 -12°; C5-C6-O8-C9 179°; C6-O8-C9-C10 179°", "energy_above_the_lowest_kcal_per_mol": 0.79}

**Fc1ccc(BCCCl)cc1**

{"conformer": "1", "shape": "C4-C5-B6-C7 2°; C5-B6-C7-C8 -149°; B6-C7-C8-Cl9 61°", "energy_above_the_lowest_kcal_per_mol": 0.00}
{"conformer": "2", "shape": "C4-C5-B6-C7 0°; C5-B6-C7-C8 -180°; B6-C7-C8-Cl9 180°", "energy_above_the_lowest_kcal_per_mol": 0.01}
{"conformer": "3", "shape": "C4-C5-B6-C7 -7°; C5-B6-C7-C8 -73°; B6-C7-C8-Cl9 -55°", "energy_above_the_lowest_kcal_per_mol": 1.83}

**CC(C)c1ncc(Cc2ccccc2)cn1**

{"conformer": "1", "shape": "C1-C2-C4-N5 -62°; C6-C7-C8-C9 -56°; C7-C8-C9-C10 -66°", "energy_above_the_lowest_kcal_per_mol": 0.00}
{"conformer": "2", "shape": "C1-C2-C4-N5 -62°; C6-C7-C8-C9 123°; C7-C8-C9-C10 -67°", "energy_above_the_lowest_kcal_per_mol": 0.08}
{"conformer": "3", "shape": "C1-C2-C4-N5 109°; C6-C7-C8-C9 -64°; C7-C8-C9-C10 -51°", "energy_above_the_lowest_kcal_per_mol": 0.10}
{"conformer": "4", "shape": "C1-C2-C4-N5 108°; C6-C7-C8-C9 -74°; C7-C8-C9-C10 -62°", "energy_above_the_lowest_kcal_per_mol": 0.17}

**COC(=O)c1coc(Cc2ccccc2)n1**

{"conformer": "1", "shape": "C1-O2-C3-O4 0°; O2-C3-C5-C6 177°; O7-C8-C9-C10 -75°; C8-C9-C10-C11 118°", "energy_above_the_lowest_kcal_per_mol": 0.00}
{"conformer": "2", "shape": "C1-O2-C3-O4 0°; O2-C3-C5-C6 -179°; O7-C8-C9-C10 -72°; C8-C9-C10-C11 113°", "energy_above_the_lowest_kcal_per_mol": 0.01}
{"conformer": "3", "shape": "C1-O2-C3-O4 0°; O2-C3-C5-C6 -179°; O7-C8-C9-C10 77°; C8-C9-C10-C11 71°", "energy_above_the_lowest_kcal_per_mol": 0.04}
{"conformer": "4", "shape": "C1-O2-C3-O4 0°; O2-C3-C5-C6 179°; O7-C8-C9-C10 -70°; C8-C9-C10-C11 -82°", "energy_above_the_lowest_kcal_per_mol": 0.14}
{"conformer": "5", "shape": "C1-O2-C3-O4 1°; O2-C3-C5-C6 1°; O7-C8-C9-C10 -73°; C8-C9-C10-C11 107°", "energy_above_the_lowest_kcal_per_mol": 0.43}

**NC(=O)CN(C=O)CCc1ccccc1**

{"conformer": "1", "shape": "H16-N1-C2-O3 -169°; N1-C2-C4-N5 -75°; C2-C4-N5-C6 82°; C4-N5-C6-O7 -2°; C4-N5-C8-C9 73°; hydrogen bond N1-H···O7 2.00 Å", "energy_above_the_lowest_kcal_per_mol": 0.00}
{"conformer": "2", "shape": "H16-N1-C2-O3 -177°; N1-C2-C4-N5 -68°; C2-C4-N5-C6 84°; C4-N5-C6-O7 -3°; C4-N5-C8-C9 71°; hydrogen bond N1-H···O7 2.03 Å", "energy_above_the_lowest_kcal_per_mol": 1.84}
{"conformer": "3", "shape": "H16-N1-C2-O3 -8°; N1-C2-C4-N5 -77°; C2-C4-N5-C6 85°; C4-N5-C6-O7 0°; C4-N5-C8-C9 -94°; hydrogen bond N1-H···O7 2.10 Å", "energy_above_the_lowest_kcal_per_mol": 2.49}